Geometry and vibrations (computed, isolated molecules, Å, at the energy minimum)

C/N=C(/Cc1ccc(C#N)cc1)N(C)C, C12H15N3:

30
C/N=C(/Cc1ccc(C#N)cc1)N(C)C
C -1.00 2.85 -2.17
N -1.04 1.40 -2.07
C -0.08 0.78 -1.52
C -0.13 -0.73 -1.55
C -0.36 -1.31 -0.17
C -1.36 -0.78 0.65
C -1.58 -1.30 1.91
C -0.80 -2.36 2.38
C -1.03 -2.90 3.69
N -1.21 -3.33 4.75
C 0.19 -2.90 1.56
C 0.41 -2.37 0.30
N 1.01 1.39 -0.87
C 0.71 2.20 0.30
C 2.23 0.62 -0.69
H -1.45 3.14 -3.12
H 0.01 3.25 -2.10
H -1.61 3.30 -1.38
H 0.78 -1.15 -1.97
H -0.95 -1.00 -2.21
H -1.96 0.04 0.28
H -2.36 -0.89 2.55
H 0.79 -3.73 1.93
H 1.19 -2.79 -0.33
H -0.24 2.71 0.18
H 1.48 2.95 0.43
H 0.66 1.59 1.20
H 2.15 -0.14 0.09
H 3.02 1.31 -0.41
H 2.52 0.15 -1.63

Frequencies (harmonic, cm-1): 20, 42, 59, 90, 116, 143, 145, 224, 236, 240, 252, 274, 285, 301, 361, 394, 409, 411, 438, 474, 548, 554, 614, 658, 675, 713, 735, 781, 833, 859, 868, 919, 976, 996, 1001, 1041, 1064, 1083, 1111, 1126, 1127, 1143, 1172, 1184, 1198, 1216, 1227, 1233, 1273, 1304, 1325, 1352, 1380, 1432, 1444, 1448, 1473, 1478, 1491, 1506, 1510, 1514, 1514, 1531, 1546, 1610, 1658, 1695, 2280, 2988, 2992, 3011, 3066, 3078, 3079, 3087, 3113, 3117, 3135, 3170, 3180, 3182, 3207, 3208
Zero-point energy: 657.6 kJ/mol
Entropy at 298.15 K (vibrations below 60 cm^-1 counted as 60): 510.3 J/(mol K)
Rotational constants (GHz): 1.287, 0.308, 0.299

C/N=C(/Cc1ccc(C#N)cc1)NC(C)=O, C12H13N3O:

29
C/N=C(/Cc1ccc(C#N)cc1)NC(C)=O
C 1.12 3.23 1.37
N 0.48 2.74 0.16
C -0.28 1.72 0.25
C -0.92 1.18 -1.00
C -0.27 -0.12 -1.41
C -1.00 -1.31 -1.49
C -0.39 -2.49 -1.87
C 0.98 -2.51 -2.17
C 1.62 -3.73 -2.55
N 2.13 -4.72 -2.85
C 1.72 -1.33 -2.09
C 1.10 -0.15 -1.72
N -0.47 1.03 1.45
C -1.44 0.10 1.78
C -1.24 -0.51 3.15
O -2.36 -0.21 1.06
H 0.41 3.42 2.18
H 1.88 2.53 1.73
H 1.62 4.17 1.14
H -0.75 1.93 -1.77
H -1.98 1.03 -0.86
H -2.05 -1.30 -1.24
H -0.96 -3.41 -1.93
H 2.77 -1.34 -2.33
H 1.67 0.77 -1.66
H 0.18 1.26 2.19
H -0.35 -1.13 3.15
H -2.10 -1.11 3.40
H -1.11 0.27 3.91

Frequencies (harmonic, cm-1): 22, 28, 46, 53, 79, 98, 132, 142, 170, 194, 235, 245, 274, 326, 383, 410, 413, 433, 471, 542, 549, 552, 576, 612, 647, 656, 675, 717, 772, 827, 846, 860, 878, 938, 981, 989, 996, 1022, 1042, 1060, 1062, 1099, 1128, 1155, 1198, 1209, 1219, 1228, 1257, 1312, 1316, 1337, 1370, 1402, 1434, 1446, 1468, 1474, 1491, 1495, 1523, 1537, 1546, 1612, 1658, 1714, 1785, 2279, 2989, 3049, 3051, 3088, 3124, 3138, 3156, 3178, 3181, 3200, 3207, 3214, 3628
Zero-point energy: 609.2 kJ/mol
Entropy at 298.15 K (vibrations below 60 cm^-1 counted as 60): 533.3 J/(mol K)
Rotational constants (GHz): 0.865, 0.305, 0.265